Calculated heats of reaction (gas phase, 298.15 K, ±0.7 kcal/mol)

{"reaction": "O=[N+]([O-])CNS(=O)(=O)Cc1ccccc1 + chlorine (ClCl) → O=[N+]([O-])CNS(=O)(=O)Cc1ccccc1Cl + hydrogen chloride (Cl)", "type": "chlorination of the aromatic ring", "delta_h_kcal_per_mol": -28.3, "gibbs_energy_of_reaction_kcal_per_mol": -27.5, "log10_k": 20.2}
{"reaction": "O=[N+]([O-])CNS(=O)(=O)Cc1ccccc1 + nitric acid (O[N+](=O)[O-]) → O=[N+]([O-])CNS(=O)(=O)Cc1cccc([N+](=O)[O-])c1 + water (O)", "type": "nitration of the aromatic ring with nitric acid", "delta_h_kcal_per_mol": -28.0, "gibbs_energy_of_reaction_kcal_per_mol": -26.5, "log10_k": 19.4}
{"reaction": "O=[N+]([O-])CNS(=O)(=O)Cc1ccccc1 + nitric acid (O[N+](=O)[O-]) → O=[N+]([O-])CNS(=O)(=O)Cc1ccccc1[N+](=O)[O-] + water (O)", "type": "nitration of the aromatic ring with nitric acid", "delta_h_kcal_per_mol": -26.9, "gibbs_energy_of_reaction_kcal_per_mol": -24.9, "log10_k": 18.3}
{"reaction": "O=[N+]([O-])CNS(=O)(=O)Cc1ccccc1 + chlorine (ClCl) → O=[N+]([O-])CNS(=O)(=O)C(Cl)c1ccccc1 + hydrogen chloride (Cl)", "type": "chlorination of a saturated carbon", "delta_h_kcal_per_mol": -22.5, "gibbs_energy_of_reaction_kcal_per_mol": -21.7, "log10_k": 15.9}
{"reaction": "O=[N+]([O-])CS(=O)(=O)NCBr + 3 hydrogen ([H][H]) → NCS(=O)(=O)NCBr + 2 water (O)", "type": "reduction of the nitro group with hydrogen", "delta_h_kcal_per_mol": -112.5, "gibbs_energy_of_reaction_kcal_per_mol": -109.8, "log10_k": 80.5}
{"reaction": "O=[N+]([O-])CS(=O)(=O)NCBr + chlorine (ClCl) → O=[N+]([O-])C(Cl)S(=O)(=O)NCBr + hydrogen chloride (Cl)", "type": "chlorination of a saturated carbon", "delta_h_kcal_per_mol": -18.3, "gibbs_energy_of_reaction_kcal_per_mol": -17.9, "log10_k": 13.1}
{"reaction": "O=[N+]([O-])CS(=O)(=O)NCBr + chlorine (ClCl) → O=[N+]([O-])CS(=O)(=O)NC(Cl)Br + hydrogen chloride (Cl)", "type": "chlorination of a saturated carbon", "delta_h_kcal_per_mol": -23.1, "gibbs_energy_of_reaction_kcal_per_mol": -22.5, "log10_k": 16.5}
{"reaction": "O=[N+]([O-])CS(=O)(=O)NCBr + ammonia (N) → NCNS(=O)(=O)C[N+](=O)[O-] + hydrogen bromide (Br)", "type": "exchange of bromine for amino", "delta_h_kcal_per_mol": 1.0, "gibbs_energy_of_reaction_kcal_per_mol": 1.4, "log10_k": -1.0}
{"reaction": "O=[N+]([O-])CS(=O)(=O)NCC(F)(F)F + 3 hydrogen ([H][H]) → NCS(=O)(=O)NCC(F)(F)F + 2 water (O)", "type": "reduction of the nitro group with hydrogen", "delta_h_kcal_per_mol": -114.0, "gibbs_energy_of_reaction_kcal_per_mol": -111.2, "log10_k": 81.5}
{"reaction": "O=[N+]([O-])CS(=O)(=O)NCC(F)(F)F + chlorine (ClCl) → O=[N+]([O-])C(Cl)S(=O)(=O)NCC(F)(F)F + hydrogen chloride (Cl)", "type": "chlorination of a saturated carbon", "delta_h_kcal_per_mol": -21.0, "gibbs_energy_of_reaction_kcal_per_mol": -20.6, "log10_k": 15.1}
{"reaction": "O=[N+]([O-])CS(=O)(=O)NCC(F)(F)F + chlorine (ClCl) → O=[N+]([O-])CS(=O)(=O)NC(Cl)C(F)(F)F + hydrogen chloride (Cl)", "type": "chlorination of a saturated carbon", "delta_h_kcal_per_mol": -23.8, "gibbs_energy_of_reaction_kcal_per_mol": -23.1, "log10_k": 16.9}
{"reaction": "O=[N+]([O-])CS(=O)(=O)NCC(F)(F)F + methane (C) → CCNS(=O)(=O)C[N+](=O)[O-] + fluoroform (FC(F)F)", "type": "exchange of groups with methane", "delta_h_kcal_per_mol": 5.1, "gibbs_energy_of_reaction_kcal_per_mol": 2.6, "log10_k": -1.9}
{"reaction": "O=[N+]([O-])CS(=O)(=O)NCCl + water (O) → O=[N+]([O-])CS(=O)(=O)NCO + hydrogen chloride (Cl)", "type": "exchange of chlorine for hydroxyl", "delta_h_kcal_per_mol": 2.4, "gibbs_energy_of_reaction_kcal_per_mol": 2.8, "log10_k": -2.1}
{"reaction": "O=[N+]([O-])CS(=O)(=O)NCCl + 3 hydrogen ([H][H]) → NCS(=O)(=O)NCCl + 2 water (O)", "type": "reduction of the nitro group with hydrogen", "delta_h_kcal_per_mol": -113.4, "gibbs_energy_of_reaction_kcal_per_mol": -110.3, "log10_k": 80.9}
{"reaction": "O=[N+]([O-])CS(=O)(=O)NCCl + chlorine (ClCl) → O=[N+]([O-])C(Cl)S(=O)(=O)NCCl + hydrogen chloride (Cl)", "type": "chlorination of a saturated carbon", "delta_h_kcal_per_mol": -18.6, "gibbs_energy_of_reaction_kcal_per_mol": -17.8, "log10_k": 13.1}
{"reaction": "O=[N+]([O-])CS(=O)(=O)NCCl + chlorine (ClCl) → O=[N+]([O-])CS(=O)(=O)NC(Cl)Cl + hydrogen chloride (Cl)", "type": "chlorination of a saturated carbon", "delta_h_kcal_per_mol": -23.7, "gibbs_energy_of_reaction_kcal_per_mol": -23.0, "log10_k": 16.8}
{"reaction": "O=[N+]([O-])CS(=O)(=O)NCO + chlorine (ClCl) → O=[N+]([O-])CS(=O)(=O)NC(O)Cl + hydrogen chloride (Cl)", "type": "chlorination of a saturated carbon", "delta_h_kcal_per_mol": -30.6, "gibbs_energy_of_reaction_kcal_per_mol": -29.4, "log10_k": 21.6}
{"reaction": "O=[N+]([O-])CS(=O)(=O)NCO + chlorine (ClCl) → O=[N+]([O-])C(Cl)S(=O)(=O)NCO + hydrogen chloride (Cl)", "type": "chlorination of a saturated carbon", "delta_h_kcal_per_mol": -21.3, "gibbs_energy_of_reaction_kcal_per_mol": -21.2, "log10_k": 15.6}
{"reaction": "O=[N+]([O-])CS(=O)(=O)NCO → O=CNS(=O)(=O)C[N+](=O)[O-] + hydrogen ([H][H])", "type": "loss of hydrogen from the alcohol", "delta_h_kcal_per_mol": 12.3, "gibbs_energy_of_reaction_kcal_per_mol": 3.4, "log10_k": -2.5}
{"reaction": "O=[N+]([O-])CS(=O)(=O)NCO + 3 hydrogen ([H][H]) → NCS(=O)(=O)NCO + 2 water (O)", "type": "reduction of the nitro group with hydrogen", "delta_h_kcal_per_mol": -114.9, "gibbs_energy_of_reaction_kcal_per_mol": -111.5, "log10_k": 81.7}
{"reaction": "O=[N+]([O-])CS(=O)(=O)NCS + chlorine (ClCl) → O=[N+]([O-])CS(=O)(=O)NC(S)Cl + hydrogen chloride (Cl)", "type": "chlorination of a saturated carbon", "delta_h_kcal_per_mol": -28.4, "gibbs_energy_of_reaction_kcal_per_mol": -27.3, "log10_k": 20.0}
{"reaction": "O=[N+]([O-])CS(=O)(=O)NCS + chlorine (ClCl) → O=[N+]([O-])C(Cl)S(=O)(=O)NCS + hydrogen chloride (Cl)", "type": "chlorination of a saturated carbon", "delta_h_kcal_per_mol": -21.7, "gibbs_energy_of_reaction_kcal_per_mol": -21.2, "log10_k": 15.5}
{"reaction": "O=[N+]([O-])CS(=O)(=O)NCS + 3 hydrogen ([H][H]) → NCS(=O)(=O)NCS + 2 water (O)", "type": "reduction of the nitro group with hydrogen", "delta_h_kcal_per_mol": -114.0, "gibbs_energy_of_reaction_kcal_per_mol": -110.6, "log10_k": 81.0}
{"reaction": "O=[N+]([O-])CS(=O)(=O)NCc1ccccc1 + methane (C) → CNS(=O)(=O)C[N+](=O)[O-] + toluene (Cc1ccccc1)", "type": "exchange of groups with methane", "delta_h_kcal_per_mol": 5.5, "gibbs_energy_of_reaction_kcal_per_mol": 1.6, "log10_k": -1.2}
{"reaction": "O=[N+]([O-])CS(=O)(=O)NCc1ccccc1 + chlorine (ClCl) → O=[N+]([O-])CS(=O)(=O)NCc1ccccc1Cl + hydrogen chloride (Cl)", "type": "chlorination of the aromatic ring", "delta_h_kcal_per_mol": -27.5, "gibbs_energy_of_reaction_kcal_per_mol": -27.1, "log10_k": 19.9}
{"reaction": "O=[N+]([O-])CS(=O)(=O)NCc1ccccc1 + chlorine (ClCl) → O=[N+]([O-])C(Cl)S(=O)(=O)NCc1ccccc1 + hydrogen chloride (Cl)", "type": "chlorination of a saturated carbon", "delta_h_kcal_per_mol": -20.0, "gibbs_energy_of_reaction_kcal_per_mol": -19.8, "log10_k": 14.5}
{"reaction": "O=[N+]([O-])CS(=O)(=O)NCc1ccccc1 + chlorine (ClCl) → O=[N+]([O-])CS(=O)(=O)NCc1ccc(Cl)cc1 + hydrogen chloride (Cl)", "type": "chlorination of the aromatic ring", "delta_h_kcal_per_mol": -28.7, "gibbs_energy_of_reaction_kcal_per_mol": -28.0, "log10_k": 20.5}
{"reaction": "C#CCCS(=O)(=O)O + chlorine (ClCl) → C#CCC(Cl)S(=O)(=O)O + hydrogen chloride (Cl)", "type": "chlorination of a saturated carbon", "delta_h_kcal_per_mol": -23.1, "gibbs_energy_of_reaction_kcal_per_mol": -23.2, "log10_k": 17.0}
{"reaction": "C#CCCS(=O)(=O)O + methane (C) → acetylene (C#C) + CCCS(=O)(=O)O", "type": "exchange of groups with methane", "delta_h_kcal_per_mol": 6.9, "gibbs_energy_of_reaction_kcal_per_mol": 6.0, "log10_k": -4.4}
{"reaction": "C#CCCS(=O)(=O)O + chlorine (ClCl) → C#CC(Cl)CS(=O)(=O)O + hydrogen chloride (Cl)", "type": "chlorination of a saturated carbon", "delta_h_kcal_per_mol": -24.0, "gibbs_energy_of_reaction_kcal_per_mol": -23.7, "log10_k": 17.4}
{"reaction": "C#CCCS(=O)(=O)O + methane (C) → ethylacetylene (C#CCC) + CS(=O)(=O)O", "type": "exchange of groups with methane", "delta_h_kcal_per_mol": 3.3, "gibbs_energy_of_reaction_kcal_per_mol": 0.5, "log10_k": -0.4}